**Computed tautomeric equilibria (isolated molecules, 298.15 K, ±0.6 kcal/mol)**

tautomer A: tautomer B; ΔH (A to B) (kcal/mol); ΔG (A to B) (kcal/mol)
- C=CC=C(O)Nc1cccc(N)c1: C=CCC(=O)Nc1cccc(N)c1; -19.5; -19.4
- C=CCC(O)=Nc1cccc(N)c1: C=CCC(=O)Nc1cccc(N)c1; -12.3; -12.2